# Vibrations, computed (gas phase, harmonic)

## O=S(=O)(Nc1cnco1)c1ccc2c(c1)CCC2, C12H12N2O3S

Vibrational wavenumbers, cm⁻¹: 22, 30, 46, 80, 100, 152, 154, 176, 236, 278, 278, 312, 330, 364, 411, 433, 460, 493, 532, 548, 585, 611, 622, 654, 660, 697, 720, 766, 781, 838, 840, 852, 871, 878, 884, 914, 919, 931, 933, 980, 989, 1020, 1066, 1093, 1114, 1127, 1142, 1156, 1177, 1195, 1210, 1222, 1235, 1254, 1274, 1291, 1306, 1325, 1328, 1346, 1358, 1404, 1445, 1455, 1485, 1487, 1508, 1514, 1551, 1621, 1651, 1668, 3033, 3036, 3056, 3100, 3102, 3121, 3187, 3202, 3210, 3282, 3291, 3573
Zero-point energy: 607.6 kJ/mol
Entropy at 298.15 K (vibrations below 60 cm^-1 counted as 60): 514.3 J/(mol K)
Rotational constants (GHz): 0.569, 0.332, 0.251

## CSc1cc(/N=C/c2c(C)cc3cnnnc3c2O)no1, C13H11N5O2S

Vibrational wavenumbers, cm⁻¹: 22, 32, 48, 73, 89, 102, 143, 154, 158, 181, 196, 218, 235, 261, 283, 286, 333, 346, 373, 412, 445, 450, 456, 516, 547, 552, 566, 610, 613, 645, 682, 707, 735, 740, 746, 778, 813, 834, 844, 854, 883, 949, 952, 960, 977, 984, 996, 1006, 1015, 1038, 1062, 1064, 1092, 1121, 1179, 1212, 1234, 1248, 1275, 1361, 1366, 1379, 1389, 1397, 1423, 1442, 1452, 1475, 1476, 1481, 1494, 1497, 1511, 1549, 1576, 1579, 1619, 1654, 1678, 3042, 3054, 3107, 3132, 3140, 3150, 3160, 3166, 3185, 3204, 3290
Zero-point energy: 608.6 kJ/mol
Entropy at 298.15 K (vibrations below 60 cm^-1 counted as 60): 576.6 J/(mol K)
Rotational constants (GHz): 0.822, 0.106, 0.095

## C#Cc1ccc(C#N)cc1, C9H5N

Vibrational wavenumbers, cm⁻¹: 77, 118, 180, 186, 348, 380, 404, 499, 505, 554, 561, 640, 650, 660, 668, 736, 818, 854, 857, 979, 992, 1040, 1126, 1194, 1218, 1228, 1298, 1334, 1435, 1541, 1596, 1657, 2169, 2281, 3204, 3205, 3218, 3219, 3462
Zero-point energy: 281.7 kJ/mol
Entropy at 298.15 K (vibrations below 60 cm^-1 counted as 60): 369.5 J/(mol K)
Rotational constants (GHz): 5.695, 0.712, 0.633

## C#Cc1ccccc1/C=C/C#N, C11H7N

Vibrational wavenumbers, cm⁻¹: 57, 81, 86, 131, 157, 225, 256, 357, 364, 430, 449, 523, 529, 559, 569, 628, 634, 669, 745, 768, 771, 848, 866, 891, 973, 995, 1006, 1020, 1064, 1113, 1180, 1210, 1240, 1285, 1315, 1325, 1346, 1485, 1514, 1608, 1645, 1672, 2163, 2272, 3185, 3188, 3196, 3200, 3207, 3216, 3459
Zero-point energy: 368.9 kJ/mol
Entropy at 298.15 K (vibrations below 60 cm^-1 counted as 60): 429.0 J/(mol K)
Rotational constants (GHz): 1.537, 0.603, 0.434

## C1CC[C@H]2NCO[C@H]2CC1, C8H15NO

Vibrational wavenumbers, cm⁻¹: 43, 153, 228, 248, 274, 320, 353, 401, 428, 500, 511, 670, 713, 730, 823, 840, 866, 900, 917, 950, 985, 1004, 1030, 1042, 1048, 1086, 1099, 1131, 1132, 1151, 1189, 1217, 1230, 1235, 1262, 1296, 1308, 1328, 1340, 1357, 1374, 1386, 1392, 1397, 1402, 1407, 1429, 1477, 1490, 1490, 1493, 1502, 1509, 1533, 2993, 3014, 3015, 3016, 3018, 3021, 3033, 3036, 3067, 3070, 3075, 3081, 3086, 3135, 3486
Zero-point energy: 602.7 kJ/mol
Entropy at 298.15 K (vibrations below 60 cm^-1 counted as 60): 381.2 J/(mol K)
Rotational constants (GHz): 2.450, 1.080, 0.816